## Electron affinities of radicals, calculated (isolated molecules, 298.15 K, ±2 kJ/mol)

{"radical": "[CH2]S(=O)CC(O)(C#N)C1CCC1", "anion": "[CH2-]S(=O)CC(O)(C#N)C1CCC1", "electron_affinity_kj_per_mol": 245.4}
{"radical": "CS(=O)[CH]C(O)(C#N)C1CCC1", "anion": "CS(=O)[CH-]C(O)(C#N)C1CCC1", "electron_affinity_kj_per_mol": 249.7}
{"radical": "CS(=O)CC([O])(C#N)C1CCC1", "anion": "CS(=O)CC([O-])(C#N)C1CCC1", "electron_affinity_kj_per_mol": 342.2}
{"radical": "[CH2]S(=O)(=O)CC(=O)C=Cc1ccc(Cl)cc1", "anion": "[CH2-]S(=O)(=O)CC(=O)C=Cc1ccc(Cl)cc1", "electron_affinity_kj_per_mol": 258.0}
{"radical": "CS(=O)(=O)[CH]C(=O)C=Cc1ccc(Cl)cc1", "anion": "CS(=O)(=O)[CH-]C(=O)C=Cc1ccc(Cl)cc1", "electron_affinity_kj_per_mol": 332.7}
{"radical": "[C]#Cc1ccc(N)nn1", "anion": "[C-]#Cc1ccc(N)nn1", "electron_affinity_kj_per_mol": 322.6}
{"radical": "C#Cc1ccc([NH])nn1", "anion": "C#Cc1ccc([NH-])nn1", "electron_affinity_kj_per_mol": 252.7}
{"radical": "CSCSCCC[O]", "anion": "CSCSCCC[O-]", "electron_affinity_kj_per_mol": 229.1}